Calculated enthalpies of isomers (isolated molecules, 298.15 K, machine-learned potential, ±0.3 kcal/mol)

C4H4ClNO:

isomer	relative enthalpy (kcal/mol)
N#CC(=O)CCCl	15.0
Oc1ccc(Cl)[nH]1	10.0
C#CC[C@@H](Cl)N=O	93.8
Nc1ccc(Cl)o1	16.4
O=C/N=C/C=C/Cl	25.8
N#CCCC(=O)Cl	0.0
N#C/C=C/[C@@H](O)Cl	19.1
NC(=O)C=C=CCl	26.4
ClCc1cnco1	10.7
Nc1cocc1Cl	19.8
N#CC[C@@H](Cl)C=O	13.5
N#CCC(=O)CCl	10.6

C5H4N2O4S:

isomer	relative enthalpy (kcal/mol)
COC(=O)OC(=O)c1ncsn1	0.0
COC(=O)c1nc([N+](=O)[O-])cs1	66.7
CC(=O)Oc1nc([N+](=O)[O-])cs1	65.3
CC(=O)Oc1csc([N+](=O)[O-])n1	66.0
COC(=O)c1csc([N+](=O)[O-])n1	68.4
O=C(OC[N+](=O)[O-])c1cncs1	62.5

C18H23NO3:

isomer	relative enthalpy (kcal/mol)
CC(C)(C)N1CC[C@@H](C#Cc2ccc(O)cc2)[C@@H](C(=O)O)C1	0.0
CC(C)(C)N1CC[C@@H](C#Cc2ccc(O)cc2)[C@H](C(=O)O)C1	1.8

C10H15N5O5S2:

isomer	relative enthalpy (kcal/mol)
CC(=O)N[C@@]12SC[C@@](O)(C(N)=O)C[C@H]1[C@@]2(NC#N)S(N)(=O)=O	33.3
CC(=O)N[C@@]12SC[C@@](O)(C(N)=O)C[C@@H]1[C@]2(NC#N)S(N)(=O)=O	6.0
CC(=O)N[C@@]12SC[C@](O)(C(N)=O)C[C@@H]1[C@@]2(NC#N)S(N)(=O)=O	0.0
CC(=O)N[C@@]12SC[C@@](O)(C(N)=O)C[C@@H]1[C@@]2(NC#N)S(N)(=O)=O	2.2